Reaction thermochemistry (calculated, isolated molecules, 298.15 K, from a machine-learned potential, ±0.05 eV)

reaction: reaction enthalpy (eV); ΔG (eV)
CNc1cc2nc(CCCn3nnnc3C=O)cnc2cn1 + nitric acid (O[N+](=O)[O-]) ⇌ CNc1cc2nc(CCCn3nnnc3C=O)c([N+](=O)[O-])nc2cn1 + water (O): -1.092; -1.036